Reaction energies (computed, gas phase, 298.15 K, machine-learned potential, ±3 kJ/mol)

reaction: type | ΔH (kJ/mol) | ΔG (kJ/mol)
COP(=O)(CN(C)C)OC + ClCl -> COP(=O)(CN(C)C)OCCl + Cl: chlorination of a saturated carbon | -124.2 | -119.4
COP(=O)(CN(C)C)OC + ClCl -> COP(=O)(CN(C)CCl)OC + Cl: chlorination of a saturated carbon | -142.5 | -140.0
COP(=O)(CN(C)C)OC + O -> CO + COP(=O)(O)CN(C)C: hydrolysis of the phosphate | 12.4 | 10.3